Computed vibrations (isolated molecules, harmonic)

N#Cc1ccc([C@@H]2N[C@H]2C(F)F)cc1, C10H8F2N2:

Vibrational wavenumbers, cm⁻¹: 32, 49, 66, 92, 139, 163, 199, 258, 308, 374, 408, 443, 482, 514, 543, 554, 567, 649, 668, 728, 754, 828, 845, 862, 881, 918, 969, 980, 1000, 1040, 1050, 1096, 1121, 1128, 1148, 1177, 1196, 1214, 1220, 1240, 1292, 1317, 1338, 1376, 1395, 1417, 1437, 1493, 1553, 1613, 1663, 2281, 3100, 3164, 3168, 3185, 3200, 3211, 3214, 3515
Zero-point energy: 430 kJ/mol
Entropy at 298.15 K (vibrations below 60 cm^-1 counted as 60): 459.6 J/(mol K)
Rotational constants (GHz): 2.202, 0.278, 0.264

C[C@@H](c1ccc2cnncc2c1)c1cc(CC2CCCCC2)cs1, C21H24N2S:

Vibrational wavenumbers, cm⁻¹: 9, 17, 21, 40, 50, 57, 102, 130, 159, 173, 173, 197, 220, 234, 258, 280, 281, 304, 321, 351, 378, 386, 413, 426, 436, 445, 480, 486, 528, 533, 542, 564, 591, 654, 663, 683, 700, 721, 754, 764, 795, 800, 804, 818, 839, 848, 859, 864, 881, 893, 901, 910, 933, 933, 952, 953, 963, 967, 978, 988, 993, 997, 1054, 1059, 1071, 1087, 1090, 1101, 1129, 1137, 1153, 1165, 1182, 1186, 1197, 1216, 1226, 1247, 1278, 1284, 1294, 1298, 1301, 1307, 1310, 1332, 1336, 1343, 1345, 1356, 1374, 1387, 1388, 1390, 1404, 1408, 1421, 1422, 1434, 1464, 1483, 1488, 1492, 1492, 1496, 1497, 1502, 1510, 1511, 1525, 1598, 1606, 1627, 1674, 2990, 2998, 3007, 3015, 3019, 3022, 3024, 3030, 3040, 3060, 3071, 3073, 3073, 3074, 3080, 3119, 3127, 3162, 3164, 3168, 3174, 3192, 3205, 3234
Zero-point energy: 1066 kJ/mol
Entropy at 298.15 K (vibrations below 60 cm^-1 counted as 60): 629.0 J/(mol K)
Rotational constants (GHz): 0.815, 0.074, 0.073

C1=C[C@@H]2C(=C1)C=C[C@@H]2[C@@H]1CO1, C10H10O:

Vibrational wavenumbers, cm⁻¹: 71, 83, 135, 244, 272, 333, 375, 453, 536, 559, 653, 694, 709, 759, 786, 842, 846, 865, 876, 878, 933, 944, 955, 978, 1005, 1012, 1064, 1094, 1105, 1112, 1148, 1158, 1171, 1187, 1222, 1251, 1284, 1286, 1297, 1326, 1362, 1385, 1451, 1533, 1546, 1584, 1645, 3018, 3072, 3109, 3126, 3203, 3204, 3205, 3220, 3226, 3230
Zero-point energy: 452 kJ/mol
Entropy at 298.15 K (vibrations below 60 cm^-1 counted as 60): 387.4 J/(mol K)
Rotational constants (GHz): 1.982, 0.997, 0.760